Computed conformers (isolated molecules, atoms numbered as in the SMILES, hydrogens last, machine-learned potential, ±0.4 kJ/mol)

C[C@@H]1CSC[C@@H](C(F)(F)F)[C@]2(P(C)C)CCCC[C@@H]2C1

conformer: shape, energy above the lowest (kJ/mol)
1: C5-C6-C7-F8 56°; C6-C11-P12-C13 -72°; C6 on C11 equatorial; P12 on C11 axial; C20 on C19 axial, 0.00
2: C5-C6-C7-F8 -61°; C6-C11-P12-C13 59°; C6 on C11 equatorial; P12 on C11 axial; C20 on C19 axial, 17.59
3: C5-C6-C7-F8 -171°; C6-C11-P12-C13 -96°; C6 on C11 axial; P12 on C11 equatorial; C20 on C19 equatorial, 21.93

C[C@@H]1CSC[C@H](C(F)(F)F)[C@@]2(P(C)C)CCCC[C@@H]2C1

1: C5-C6-C7-F8 -56°; C6-C11-P12-C13 90°, 0.00
2: C5-C6-C7-F8 50°; C6-C11-P12-C13 -19°; C6 on C11 equatorial; P12 on C11 axial; C20 on C19 equatorial, 7.77
3: C5-C6-C7-F8 39°; C6-C11-P12-C13 87°; C6 on C11 equatorial; P12 on C11 axial; C20 on C19 equatorial, 17.82
4: C5-C6-C7-F8 -71°; C6-C11-P12-C13 -172°, 28.73

C[C@@H]1CSC[C@H](C(F)(F)F)[C@@]2(P(C)C)CCCC[C@H]2C1

1: C5-C6-C7-F8 50°; C6-C11-P12-C13 -161°; C6 on C11 axial; P12 on C11 equatorial; C20 on C19 equatorial, 0.00
2: C5-C6-C7-F8 38°; C6-C11-P12-C13 -103°; C6 on C11 equatorial; P12 on C11 axial; C20 on C19 axial, 9.95
3: C5-C6-C7-F8 43°; C6-C11-P12-C13 -150°; C6 on C11 equatorial; P12 on C11 axial; C20 on C19 axial, 12.60
4: C5-C6-C7-F8 58°; C6-C11-P12-C13 78°; C6 on C11 equatorial; P12 on C11 axial; C20 on C19 axial, 14.39

CN(CC=O)C(=O)CC(F)(F)F

1: C1-N2-C3-C4 77°; N2-C3-C4-O5 -2°; C1-N2-C6-O7 -167°; N2-C6-C8-C9 86°; C6-C8-C9-F10 -65°, 0.00
2: C1-N2-C3-C4 80°; N2-C3-C4-O5 -4°; C1-N2-C6-O7 -166°; N2-C6-C8-C9 -93°; C6-C8-C9-F10 66°, 2.54
3: C1-N2-C3-C4 -76°; N2-C3-C4-O5 3°; C1-N2-C6-O7 166°; N2-C6-C8-C9 -176°; C6-C8-C9-F10 179°, 2.84
4: C1-N2-C3-C4 84°; N2-C3-C4-O5 10°; C1-N2-C6-O7 9°; N2-C6-C8-C9 -87°; C6-C8-C9-F10 -55°, 5.00
5: C1-N2-C3-C4 89°; N2-C3-C4-O5 -145°; C1-N2-C6-O7 -175°; N2-C6-C8-C9 82°; C6-C8-C9-F10 -65°, 6.82

CS[C@@]1(CCO)CC[C@H]1OCCO

1: C1-S2-C3-C4 60°; S2-C3-C4-C5 59°; C3-C4-C5-O6 -78°; C4-C5-O6-H21 62°; C8-C9-O10-C11 -163°, 0.00
2: C1-S2-C3-C4 54°; S2-C3-C4-C5 55°; C3-C4-C5-O6 64°; C4-C5-O6-H21 -172°; C8-C9-O10-C11 -66°; hydrogen bond O13-H···O10 2.27 Å, 4.28
3: C1-S2-C3-C4 -176°; S2-C3-C4-C5 64°; C3-C4-C5-O6 169°; C4-C5-O6-H21 173°; C8-C9-O10-C11 -177°, 8.76
4: C1-S2-C3-C4 178°; S2-C3-C4-C5 -76°; C3-C4-C5-O6 73°; C4-C5-O6-H21 -53°; C8-C9-O10-C11 -77°, 10.05
5: C1-S2-C3-C4 -60°; S2-C3-C4-C5 -61°; C3-C4-C5-O6 78°; C4-C5-O6-H21 -62°; C8-C9-O10-C11 -72°, 11.04

OB(O)C[C@@H](O)[C@@H](O)Cc1ccccc1

1: H16-O1-B2-O3 177°; O1-B2-O3-H17 2°; O1-B2-C4-C5 34°; B2-C4-C5-O6 -45°; C4-C5-O6-H21 171°; hydrogen bond O1-H···O6 1.89 Å; hydrogen bond O6-H···O8 2.15 Å, 0.00
2: H16-O1-B2-O3 0°; O1-B2-O3-H17 179°; O1-B2-C4-C5 -10°; B2-C4-C5-O6 60°; C4-C5-O6-H21 -59°; hydrogen bond O6-H···O1 2.06 Å, 13.34
3: H16-O1-B2-O3 -5°; O1-B2-O3-H17 176°; O1-B2-C4-C5 -55°; B2-C4-C5-O6 172°; C4-C5-O6-H21 -56°, 20.51
4: H16-O1-B2-O3 2°; O1-B2-O3-H17 0°; O1-B2-C4-C5 58°; B2-C4-C5-O6 57°; C4-C5-O6-H21 46°, 35.72
5: H16-O1-B2-O3 5°; O1-B2-O3-H17 -6°; O1-B2-C4-C5 72°; B2-C4-C5-O6 -72°; C4-C5-O6-H21 -167°; hydrogen bond O8-H···O6 2.24 Å, 37.82